# Calculated electron affinities of radicals (gas phase, 298.15 K, machine-learned potential, ±0.5 kcal/mol)

{"radical": "[C]#CC(C)(C)CF", "anion": "[C-]#CC(C)(C)CF", "electron_affinity_kcal_per_mol": 73.4}
{"radical": "[C]#CC(C)(C)CN(C)C", "anion": "[C-]#CC(C)(C)CN(C)C", "electron_affinity_kcal_per_mol": 69.3}